**Conformers of N#CCc1ccc(C=O)o1 (computed, isolated molecules, atoms numbered as in the SMILES, hydrogens last, from a machine-learned potential, ±0.4 kJ/mol)**

conformer: shape | ΔE (kJ/mol)
1: C2-C3-C4-C5 0°; C6-C7-C8-O9 -180° | 0.00
2: C2-C3-C4-C5 114°; C6-C7-C8-O9 1° | 3.31